Electron affinities of radicals (computed, gas phase, 298.15 K, ±0.6 kcal/mol):

radical: anion; electron affinity (kcal/mol)
- COC(=O)C1CCC[C](C(C)=O)C1: COC(=O)C1CCC[C-](C(C)=O)C1; 38.7
- COC(=O)[C]1CCCC(C(C)=O)C1: COC(=O)[C-]1CCCC(C(C)=O)C1; 39.3
- [CH2]C(=O)C1CCCC(C(=O)OC)C1: [CH2-]C(=O)C1CCCC(C(=O)OC)C1; 47.2
- [CH2]C(=O)Nc1ccc2ccccc2n1: [CH2-]C(=O)Nc1ccc2ccccc2n1; 50.7
- FC(F)(F)N1CCCCC2=N[N]C=C21: FC(F)(F)N1CCCCc2n[n-]cc21; 66.2
- CC(=O)[N]c1ccc2ccccc2n1: CC(=O)[N-]c1ccc2ccccc2n1; 67.9
- [C]#CCOC(=O)c1cccc(C(=O)OC)c1: [C-]#CCOC(=O)c1cccc(C(=O)OC)c1; 79.6